Distorted molecules, calculated positions (nm), displacements from the relaxed shape (nm), forces (kJ/mol/nm, ±9) and work on the way back, half of force times distance (kJ/mol). Atoms in the order of the SMILES, hydrogens last

**CC(=O)NC[C@@H](O)[C@H](O)C(N)=O**

atom,x (nm),y (nm),z (nm),dx (nm),dy (nm),dz (nm),Fx (kJ/mol/nm),Fy (kJ/mol/nm),Fz (kJ/mol/nm),work (kJ/mol)
C1,-0.1716,-0.1110,0.2581,0.0007,0.0022,-0.0010,-539,-418,783,1.0
C2,-0.0541,-0.0838,0.1736,-0.0031,0.0033,-0.0001,2651,-1,-940,4.1
O3,0.0408,-0.0107,0.2134,0.0019,0.0019,0.0013,-1727,-1024,-798,3.1
N4,-0.0479,-0.1510,0.0518,-0.0004,-0.0010,-0.0029,408,1590,2350,4.3
C5,0.0620,-0.1318,-0.0414,0.0019,0.0009,-0.0007,-1595,-1324,-637,1.9
C6,0.0249,-0.0366,-0.1507,0.0004,-0.0018,0.0003,-65,422,-550,0.5
O7,-0.0915,-0.0894,-0.2126,0.0007,-0.0039,0.0001,-532,1416,-726,3.0
C8,-0.0029,0.1078,-0.1046,-0.0005,-0.0012,-0.0003,998,125,891,0.5
O9,-0.0673,0.1726,-0.2076,0.0026,-0.0039,0.0005,-179,1050,-1069,2.5
C10,0.1312,0.1865,-0.0772,0.0035,0.0024,-0.0004,-1420,-1994,1321,5.1
N11,0.1906,0.1573,0.0420,0.0014,-0.0009,0.0027,-295,930,-2321,3.8
O12,0.1701,0.2609,-0.1635,0.0000,0.0001,-0.0011,688,827,-477,-0.3
H13,-0.1428,-0.1439,0.3589,-0.0041,-0.0008,0.0009,225,193,-383,0.7
H14,-0.2351,-0.1889,0.2177,0.0023,0.0010,-0.0002,-180,14,-184,0.2
H15,-0.2284,-0.0200,0.2713,-0.0005,0.0003,0.0019,-190,214,-57,0.0
H16,-0.1292,-0.2015,0.0265,0.0004,-0.0030,0.0032,-401,-322,-515,0.4
H17,0.1466,-0.0990,0.0111,-0.0022,0.0019,-0.0022,1107,203,713,1.8
H18,0.0768,-0.2306,-0.0874,-0.0038,-0.0013,-0.0006,361,374,119,1.0
H19,0.1061,-0.0319,-0.2253,-0.0012,0.0002,-0.0022,-59,-22,222,0.2
H20,-0.1295,-0.0119,-0.2641,-0.0009,0.0001,-0.0006,602,-1282,813,0.6
H21,-0.0655,0.1096,-0.0134,0.0006,0.0014,0.0023,185,-79,-378,0.4
H22,-0.0016,0.2361,-0.2464,0.0010,0.0007,-0.0004,-470,-637,432,0.5
H23,0.2745,0.2078,0.0563,0.0006,-0.0005,-0.0031,652,148,631,0.8
H24,0.1442,0.0998,0.1087,-0.0006,-0.0016,-0.0020,-223,-404,759,0.4

Sum of the work: 36.5 kJ/mol. Energy above the relaxed shape: 36.7 kJ/mol

**O=C1C[C@@H](O)C(=O)O1**

atom,x (nm),y (nm),z (nm),dx (nm),dy (nm),dz (nm),Fx (kJ/mol/nm),Fy (kJ/mol/nm),Fz (kJ/mol/nm),work (kJ/mol)
O1,0.2248,0.1514,-0.0242,-0.0060,-0.0061,0.0027,26935,17378,-1148,135.4
C2,0.1419,0.0980,-0.0219,0.0109,0.0045,0.0052,-28279,-18128,-255,195.6
C3,0.0625,0.0330,0.0888,0.0090,-0.0020,0.0002,-1779,1749,-232,9.8
C4,-0.0388,-0.0588,0.0409,0.0004,0.0062,0.0182,3245,-4477,-8024,86.2
O5,-0.1602,-0.0699,0.0791,0.0064,-0.0033,-0.0012,-7436,-592,825,23.3
C6,-0.0541,-0.0132,-0.1348,-0.0111,0.0039,-0.0134,12375,4768,11461,136.2
O7,-0.1327,-0.0493,-0.1994,-0.0072,-0.0065,0.0038,-9216,-3841,-7975,-30.5
O8,0.0618,0.0637,-0.1555,-0.0033,0.0003,-0.0091,-804,-177,-560,-3.8
H9,-0.0055,0.1089,0.1266,-0.0003,-0.0059,-0.0074,542,838,613,4.8
H10,0.1346,0.0061,0.1579,0.0134,0.0117,-0.0050,916,-856,1686,3.1
H11,-0.0058,-0.1693,0.0136,-0.0117,-0.0044,-0.0083,650,1741,862,11.2
H12,-0.2263,-0.1085,0.0000,0.0015,-0.0065,-0.0150,2854,1599,2747,23.7

Sum of the work: 594.9 kJ/mol. Energy above the relaxed shape: 553.2 kJ/mol